# Calculated effects of one substituent (gas phase, 298.15 K, machine-learned potential, ±0.5 kcal/mol)

## Bond dissociation enthalpy

| substituent | molecule | product | bond dissociation enthalpy (kcal/mol) |
| --- | --- | --- | --- |
| tert-butyl | CC(C)(C)c1ccc(CC#N)cc1 | CC(C)(C)c1c[c]c(CC#N)cc1 + [H] | 112.3 |
| methoxy | COc1ccc(CC#N)cc1 | COc1c[c]c(CC#N)cc1 + [H] | 112.6 |
| H | cyanomethylbenzene, N#CCc1ccccc1 | N#CCc1[c]cccc1 + [H] | 113.1 |
| carbamoyl | N#CCc1ccc(C(N)=O)cc1 | N#CCc1[c]cc(C(N)=O)cc1 + [H] | 113.3 |
| fluoro | N#CCc1ccc(F)cc1 | N#CCc1[c]cc(F)cc1 + [H] | 113.4 |

| substituent | molecule | product | bond dissociation enthalpy (kcal/mol) |
| --- | --- | --- | --- |
| 4-chlorophenyl | O=C(F)Cc1ccc(Cl)cc1 | O=C(F)[CH]c1ccc(Cl)cc1 + [H] | 82.9 |
| formyl | O=CCC(=O)F | O=C[CH]C(=O)F + [H] | 91.4 |
| 2-hydroxyethyl | O=C(F)CCCO | O=C(F)[CH]CCO + [H] | 94.4 |
| methoxymethyl | COCCC(=O)F | COC[CH]C(=O)F + [H] | 95.1 |
| methylsulfonyl | CS(=O)(=O)CC(=O)F | CS(=O)(=O)[CH]C(=O)F + [H] | 98.9 |

## Deprotonation enthalpy

| substituent | molecule | product | deprotonation enthalpy (kcal/mol) |
| --- | --- | --- | --- |
| formyl | CCC(=O)CC=O | C[CH-]C(=O)CC=O | 356.5 |
| acetyl | CCC(=O)CC(C)=O | C[CH-]C(=O)CC(C)=O | 357.8 |
| chloro | CCC(=O)CCl | C[CH-]C(=O)CCl | 358.1 |
| diazomethyl | CCC(=O)CC=[N+]=[N-] | C[CH-]C(=O)CC=[N+]=[N-] | 358.9 |
| acetoxy | CCC(=O)COC(C)=O | C[CH-]C(=O)COC(C)=O | 360.2 |